**Conformers of CO[C@@]12C[C@@H](CNc3nn[nH]n3)C[C@@H]1CC[C@H]2N, computed (gas phase, atoms numbered as in the SMILES, hydrogens last, from a machine-learned potential, ±0.4 kJ/mol)**

| conformer | shape | ΔE (kJ/mol) |
| --- | --- | --- |
| 1 | C1-O2-C3-C4 -57°; C4-C5-C6-N7 -179°; C5-C6-N7-C8 68°; C6-N7-C8-N9 23°; C16-C17-N18-H37 76° | 0.0 |
| 2 | C1-O2-C3-C4 -54°; C4-C5-C6-N7 -66°; C5-C6-N7-C8 -178°; C6-N7-C8-N9 -164°; C16-C17-N18-H37 -55° | 1.4 |
| 3 | C1-O2-C3-C4 64°; C4-C5-C6-N7 -61°; C5-C6-N7-C8 -68°; C6-N7-C8-N9 -23°; C16-C17-N18-H37 158° | 1.6 |
| 4 | C1-O2-C3-C4 69°; C4-C5-C6-N7 51°; C5-C6-N7-C8 173°; C6-N7-C8-N9 -170°; C16-C17-N18-H37 41°; hydrogen bond N7-H···O2 2.07 Å | 3.5 |
| 5 | C1-O2-C3-C4 -67°; C4-C5-C6-N7 178°; C5-C6-N7-C8 68°; C6-N7-C8-N9 -159°; C16-C17-N18-H37 47° | 4.8 |